## Reaction enthalpies from bond strengths (calculated, isolated molecules, 298.15 K, bond dissociation enthalpies in kcal/mol, from a machine-learned potential, ±0.4 kcal/mol)

O=C([SiH3])C1CC1 + hydrogen chloride (Cl) → O=C([SiH3])C1(Cl)CC1 + hydrogen ([H][H]): ΔH 15.2 kcal/mol
  broken: C-H in O=C([SiH3])C1CC1 109.6, Cl-H in hydrogen chloride (Cl) 103.0
  formed: C-Cl in O=C([SiH3])C1(Cl)CC1 93.3, H-H in hydrogen ([H][H]) 104.1